Reaction enthalpies from bond strengths (calculated, isolated molecules, 298.15 K, bond dissociation enthalpies in kJ/mol, ±1.9 kJ/mol)

CC(Cl)CCCO + hydrogen chloride (Cl) -> CC(Cl)CCCCl + water (O)
Broken: C-O in CC(Cl)CCCO 395, Cl-H in hydrogen chloride (Cl) 431
Formed: C-Cl in CC(Cl)CCCCl 357, O-H in water (O) 496
ΔH = 826 - 853 = -27 kJ/mol